# Calculated reaction enthalpies from bond strengths (isolated molecules, 298.15 K, bond dissociation enthalpies in kcal/mol, from a machine-learned potential, ±0.5 kcal/mol)

COCC(=O)OCCCl + F -> FCCl + COCC(=O)OC
Broken: C-C in COCC(=O)OCCCl 87.7, F-H in F 136.3
Formed: C-F in FCCl 109.7, C-H in COCC(=O)OC 99.5
ΔH = 224.0 - 209.2 = 14.8 kcal/mol

COCC(=O)OCCN + Br -> NCBr + COCC(=O)OC
Broken: C-C in COCC(=O)OCCN 82.9, Br-H in Br 87.2
Formed: C-Br in NCBr 68.1, C-H in COCC(=O)OC 99.5
ΔH = 170.1 - 167.6 = 2.5 kcal/mol